# Addition of hydrogen cyanide to the carbonyl group with C#N by substituent, computed (gas phase, 298.15 K, ±3 kJ/mol)

substituent: molecule; product; reaction enthalpy (kJ/mol)
- acetoxy: CC(=O)OC1CCC(=O)CC1; CC(=O)OC1CCC(O)(C#N)CC1; -55
- methylsulfonyl: CS(=O)(=O)C1CCC(=O)CC1; CS(=O)(=O)C1CCC(O)(C#N)CC1; -53
- fluoro: O=C1CCC(F)CC1; N#CC1(O)CCC(F)CC1; -55
- cyclopropyl: O=C1CCC(C2CC2)CC1; N#CC1(O)CCC(C2CC2)CC1; -55
- acetamido: CC(=O)NC1CCC(=O)CC1; CC(=O)NC1CCC(O)(C#N)CC1; -56